# Calculated proton affinities (gas phase, 298.15 K, from a machine-learned potential, ±1.9 kJ/mol)

## CC#CC(=N)CC(F)F

ion formed,atom,proton affinity (kJ/mol)
CC#CC(=[NH2+])CC(F)F,N,931

## CC#CC(C)=N

ion formed,atom,proton affinity (kJ/mol)
CC#CC(C)=[NH2+],N,944

## CC#CCC(=N)C#N

ion formed,atom,proton affinity (kJ/mol)
CC#CCC(=[NH2+])C#N,N,867
CC#CCC(=N)C#[NH+],N,778

## CC#CCC(=N)CCl

ion formed,atom,proton affinity (kJ/mol)
CC#CCC(=[NH2+])CCl,N,938

## CC#CCC(=N)O

ion formed,atom,proton affinity (kJ/mol)
CC#CCC(=[NH2+])O,N,931
CC#CCC(=N)[OH2+],O,747

## CC#CCC(=N)[N+](=O)[O-]

ion formed,atom,proton affinity (kJ/mol)
CC#CCC(=[NH2+])[N+](=O)[O-],N,844

## CC(=N)B(O)O

ion formed,atom,proton affinity (kJ/mol)
CC(=[NH2+])B(O)O,N,935

## CC(=N)C(=O)O

ion formed,atom,proton affinity (kJ/mol)
CC(=[NH2+])C(=O)O,N,882
CC(=N)C(O)=[OH+],O,808